# Bond lengths and angles (computed, gas phase, atoms numbered as in the SMILES, hydrogens last)

## CN(C)c1cc(NN)c2c([Si](C)(C)C)nc(CO)cc2c1

bond	length (Å)
C1-N2	1.446
N2-C3	1.449
N2-C4	1.380
C4:C5	1.425
C5:C6	1.370
C6-N7	1.399
N7-N8	1.413
C6:C9	1.432
C9:C10	1.427
C10-Si11	1.915
Si11-C12	1.865
Si11-C13	1.885
Si11-C14	1.867
C10:N15	1.336
N15:C16	1.351
C16-C17	1.512
C17-O18	1.406
C16:C19	1.368
C19:C20	1.412
C20:C21	1.410
C21:C4	1.385
C20:C9	1.422
C1-H22	1.086
C1-H23	1.096
C1-H24	1.089
C3-H25	1.088
C3-H26	1.096
C3-H27	1.086
C5-H28	1.076
N7-H29	1.009
N8-H30	1.014
N8-H31	1.010
C12-H32	1.089
C12-H33	1.093
C12-H34	1.090
C13-H35	1.091
C13-H36	1.090
C13-H37	1.092
C14-H38	1.088
C14-H39	1.091
C14-H40	1.092
C17-H41	1.096
C17-H42	1.091
O18-H43	0.969
C19-H44	1.083
C21-H45	1.079

angle	value (degrees)
C1-N2-C3	116.4
C1-N2-C4	117.8
C3-N2-C4	119.2
N2-C4-C5	119.6
N2-C4-C21	121.9
C5-C4-C21	118.5
C4-C5-C6	121.3
C5-C6-N7	121.8
C5-C6-C9	121.2
N7-C6-C9	117.0
C6-N7-N8	116.0
C6-C9-C10	124.6
C6-C9-C20	116.4
C10-C9-C20	118.9

## C=CC[C@@H](O)[C@H](O)CC#CC

bond	length (Å)
C1=C2	1.332
C2-C3	1.497
C3-C4	1.523
C4-O5	1.417
C4-C6	1.518
C6-O7	1.422
C6-C8	1.527
C8-C9	1.463
C9#C10	1.207
C10-C11	1.461
C1-H12	1.083
C1-H13	1.080
C2-H14	1.083
C3-H15	1.091
C3-H16	1.092
C4-H17	1.097
O5-H18	0.962
C6-H19	1.094
O7-H20	0.962
C8-H21	1.092
C8-H22	1.090
C11-H23	1.088
C11-H24	1.088
C11-H25	1.088

angle	value (degrees)
C1-C2-C3	124.1
C2-C3-C4	113.4
C3-C4-O5	107.3
C3-C4-C6	113.9
O5-C4-C6	109.5
C4-C6-O7	105.0
C4-C6-C8	112.8
O7-C6-C8	111.0
C6-C8-C9	110.4
C8-C9-C10	176.0
C9-C10-C11	178.4

## COC(=O)c1ccc(F)c2c1N(C(F)F)CC2

bond	length (Å)
C1-O2	1.432
O2-C3	1.343
C3=O4	1.209
C3-C5	1.481
C5:C6	1.404
C6:C7	1.383
C7:C8	1.388
C8-F9	1.340
C8:C10	1.374
C10:C11	1.399
C11-N12	1.415
N12-C13	1.410
C13-F14	1.380
C13-F15	1.350
N12-C16	1.483
C16-C17	1.533
C11:C5	1.402
C17-C10	1.501
C1-H18	1.083
C1-H19	1.086
C1-H20	1.087
C6-H21	1.078
C7-H22	1.079
C13-H23	1.080
C16-H24	1.085
C16-H25	1.089
C17-H26	1.091
C17-H27	1.087

angle	value (degrees)
C1-O2-C3	114.2
O2-C3-O4	122.4
O2-C3-C5	112.1
O4-C3-C5	125.5
C3-C5-C6	119.7
C3-C5-C11	122.6
C6-C5-C11	117.6
C5-C6-C7	122.2
C6-C7-C8	118.3
C7-C8-F9	119.3
C7-C8-C10	121.7
F9-C8-C10	119.0
C8-C10-C11	119.5
C8-C10-C17	130.0

## NNc1cc([N+](=O)[O-])cnn1

bond	length (Å)
N1-N2	1.404
N2-C3	1.375
C3:C4	1.405
C4:C5	1.365
C5-N6	1.470
N6=O7	1.220
N6-O8	1.221
C5:C9	1.394
C9:N10	1.326
N10:N11	1.329
N11:C3	1.334
N1-H12	1.012
N1-H13	1.009
N2-H14	1.009
C4-H15	1.077
C9-H16	1.078

angle	value (degrees)
N1-N2-C3	117.1
N2-C3-C4	121.9
N2-C3-N11	114.7
C4-C3-N11	123.3
C3-C4-C5	114.7
C4-C5-N6	119.6
C4-C5-C9	120.7
N6-C5-C9	119.7
C5-N6-O7	117.4
C5-N6-O8	117.1
O7-N6-O8	125.5
C5-C9-N10	121.0
C9-N10-N11	120.0
N10-N11-C3	120.2

## CS[C@@H]1CCC[C@H](C(=O)O)O1

bond	length (Å)
C1-S2	1.802
S2-C3	1.789
C3-C4	1.518
C4-C5	1.527
C5-C6	1.523
C6-C7	1.521
C7-C8	1.520
C8=O9	1.198
C8-O10	1.337
C7-O11	1.424
O11-C3	1.427
C1-H12	1.087
C1-H13	1.086
C1-H14	1.088
C3-H15	1.098
C4-H16	1.090
C4-H17	1.092
C5-H18	1.089
C5-H19	1.094
C6-H20	1.088
C6-H21	1.092
C7-H22	1.096
O10-H23	0.969

angle	value (degrees)
C1-S2-C3	99.1
S2-C3-C4	110.4
S2-C3-O11	108.8
C4-C3-O11	110.7
C3-C4-C5	110.1
C4-C5-C6	110.6
C5-C6-C7	109.4
C6-C7-C8	111.2
C6-C7-O11	111.0
C8-C7-O11	107.9
C7-C8-O9	121.8
C7-C8-O10	115.5
O9-C8-O10	122.7
C7-O11-C3	112.4

## C1CO[C@@]23CCC[C@@H]2CC[C@H]3C1

bond	length (Å)
C1-C2	1.516
C2-O3	1.418
O3-C4	1.432
C4-C5	1.540
C5-C6	1.533
C6-C7	1.527
C7-C8	1.528
C8-C9	1.538
C9-C10	1.532
C10-C11	1.529
C11-C12	1.523
C12-C1	1.524
C8-C4	1.547
C11-C4	1.536
C1-H13	1.091
C1-H14	1.091
C2-H15	1.088
C2-H16	1.098
C5-H17	1.092
C5-H18	1.089
C6-H19	1.092
C6-H20	1.089
C7-H21	1.094
C7-H22	1.090
C8-H23	1.091
C9-H24	1.093
C9-H25	1.089
C10-H26	1.091
C10-H27	1.090
C11-H28	1.095
C12-H29	1.091
C12-H30	1.094

angle	value (degrees)
C2-C1-C12	109.2
C1-C2-O3	111.4
C2-O3-C4	114.0
O3-C4-C5	111.8
O3-C4-C8	106.3
O3-C4-C11	110.7
C5-C4-C8	106.3
C5-C4-C11	116.4
C8-C4-C11	104.4
C4-C5-C6	104.6
C5-C6-C7	102.9
C6-C7-C8	103.0
C7-C8-C9	117.5
C7-C8-C4	104.9